Reaction enthalpies from bond strengths, calculated (gas phase, 298.15 K, bond dissociation enthalpies in kJ/mol, machine-learned potential, ±2 kJ/mol)

C=CC=CC(=O)C=C + C -> C=CC + C=CC=CC=O; broken C-C in C=CC=CC(=O)C=C 395, C-H in C 438; formed C-C in C=CC 423, C-H in C=CC=CC=O 378; ΔH 833 - 801 = 32 kJ/mol

C=CC=CC(=O)C=O + F -> C=CC=CF + O=CC=O; broken C-C in C=CC=CC(=O)C=O 408, F-H in F 570; formed C-F in C=CC=CF 520, C-H in O=CC=O 367; ΔH 978 - 887 = 91 kJ/mol